Deprotonation enthalpies of ON=C(Cl)CCCl, computed (gas phase, 298.15 K, machine-learned potential, ±1.8 kJ/mol)

{"ion_formed": "[O-]N=C(Cl)CCCl", "atom": "O", "deprotonation_enthalpy_kj_per_mol": 1452}